Acidities, calculated (gas phase, 298.15 K, machine-learned potential, ±2 kJ/mol):

CC(C)(C)C(N)C(=O)OCCN:

ion formed                 atom  deprotonation enthalpy (kJ/mol)
CC(C)(C)[C-](N)C(=O)OCCN   C     1550
CC(C)(C)C([NH-])C(=O)OCCN  N     1579
CC(C)(C)C(N)C(=O)OCC[NH-]  N     1617

C#Cc1ccccc1C=Nc1csnn1:

ion formed                atom  deprotonation enthalpy (kJ/mol)
[C-]#Cc1ccccc1C=Nc1csnn1  C     1522

C#CC1CCC(Oc2ccccc2)C1:

ion formed                atom  deprotonation enthalpy (kJ/mol)
[C-]#CC1CCC(Oc2ccccc2)C1  C     1569

C#CCC(=O)COC:

ion formed        atom  deprotonation enthalpy (kJ/mol)
C#C[CH-]C(=O)COC  C     1456
C#CCC(=O)[CH-]OC  C     1505
[C-]#CCC(=O)COC   C     1548